Computed enthalpies of isomers (gas phase, 298.15 K, machine-learned potential, ±0.3 kcal/mol)

**C15H22N2O2S2**

| isomer | relative enthalpy (kcal/mol) |
| --- | --- |
| O=C(OCc1cn[nH]c1)[C@@]12CCSCC[C@H]1CCCCS2 | 0.0 |
| O=C(OCc1cn[nH]c1)[C@@]12CCSCC[C@@H]1CCCCS2 | 1.9 |

**C8H14**

| isomer | relative enthalpy (kcal/mol) |
| --- | --- |
| C=CC/C=C/C(C)C | 0.0 |
| C=CCC/C=C/CC | 1.5 |
| CCC=C=CC(C)C | 8.5 |

**C5H12N2O3**

| isomer | relative enthalpy (kcal/mol) |
| --- | --- |
| CO[C@@H]1OCNC[C@@H]1NO | 0.0 |
| CO[C@@H]1OCNC[C@H]1NO | 0.6 |

**C10H12N2O3**

| isomer | relative enthalpy (kcal/mol) |
| --- | --- |
| C/N=C(\Cc1ccc([N+](=O)[O-])cc1)OC | 0.0 |
| C/N=C(/Cc1ccc([N+](=O)[O-])cc1)OC | 3.6 |